Bond dissociation enthalpies of O=C(O)c1ncc(F)cn1, computed (isolated molecules, 298.15 K, ±0.5 kcal/mol):

bond: radicals formed; bond dissociation enthalpy (kcal/mol)
C-F: O=C(O)c1nc[c]cn1 + [F]; 125.1
O-H: [O]C(=O)c1ncc(F)cn1 + [H]; 109.9
C-O: O=[C]c1ncc(F)cn1 + [OH]; 109.8
C-H: O=C(O)c1n[c]c(F)cn1 + [H]; 108.2
C-C: O=[C]O + Fc1cn[c]nc1; 99.2